Calculated positions (pm), relaxed molecules. Atoms in the order of the SMILES, hydrogens last

atom x y z
C1 -89.7 162.0 -228.0
C2 -42.6 46.7 -181.7
C3 -10.8 19.5 -36.9
O4 -61.6 124.0 40.4
C5 140.7 5.4 -20.1
C6 193.2 -13.8 120.0
C7 127.2 -89.0 226.4
O8 125.6 55.3 226.9
O9 -65.9 -105.9 1.1
C10 -207.5 -111.1 -5.8
H11 -109.6 244.3 -161.1
H12 -109.4 175.5 -333.5
H13 -22.8 -36.4 -248.4
H14 -16.3 119.7 125.9
H15 174.9 -78.3 -81.3
H16 185.5 96.0 -61.0
H17 301.1 -4.8 127.1
H18 31.8 -135.0 206.2
H19 187.7 -132.0 305.1
H20 -236.0 -210.0 28.8
H21 -242.9 -97.0 -108.1
H22 -252.6 -35.2 57.9

Bonds of each atom but hydrogen, with their lengths:
C1: C2 132.9, H11 107.9, H12 108.2
C2: C1 132.9, C3 150.7, H13 108.4
C3: C2 150.7, O4 139.6, C5 153.1, O9 142.1
O4: C3 139.6, H14 96.9
C5: C3 153.1, C6 150.8, H15 109.2, H16 109.0
C6: C5 150.8, C7 146.1, O8 144.1, H17 108.5
C7: C6 146.1, O8 144.3, H18 107.8, H19 108.2
O8: C6 144.1, C7 144.3
O9: C3 142.1, C10 141.9
C10: O9 141.9, H20 108.6, H21 109.2, H22 108.9

Double bond: C1=C2

SMILES: C=C[C@](O)(C[C@@H]1CO1)OC

---

atom x y z
C1 165.7 29.1 172.8
C2 28.5 -32.3 149.1
C3 -53.3 -37.1 277.4
C4 43.7 -172.1 89.7
N5 -82.4 -224.9 39.1
C6 -114.2 -360.6 78.5
C7 -126.7 -187.2 -85.9
C8 -80.7 -96.7 -173.8
O9 37.8 -26.2 -160.3
C10 30.1 109.9 -171.6
C11 -89.0 180.9 -160.8
C12 -86.4 319.9 -170.1
C13 33.3 387.6 -189.4
C14 151.9 315.1 -199.8
C15 150.7 176.8 -191.2
H16 156.9 128.6 216.3
H17 221.3 37.9 79.4
H18 224.2 -32.4 241.5
H19 -24.9 29.3 76.5
H20 0.4 -92.4 354.9
H21 -72.6 63.3 315.3
H22 -149.1 -86.1 260.6
H23 78.0 -239.7 168.4
H24 119.7 -171.7 11.3
H25 -46.3 -434.7 34.7
H26 -109.1 -368.9 186.9
H27 -215.8 -384.6 47.3
H28 -216.7 -238.2 -117.4
H29 -135.8 -77.4 -264.7
H30 -181.9 128.4 -143.8
H31 -178.9 375.1 -161.1
H32 34.5 495.5 -196.2
H33 245.7 366.6 -214.9
H34 241.6 118.9 -199.3

Bonds of each atom but hydrogen, with their lengths:
C1: C2 152.2, H16 108.9, H17 109.1, H18 109.2
C2: C1 152.2, C3 152.2, C4 152.7, H19 109.2
C3: C2 152.2, H20 109.3, H21 109.0, H22 108.9
C4: C2 152.7, N5 145.8, H23 109.3, H24 109.2
N5: C4 145.8, C6 144.8, C7 137.9
C6: N5 144.8, H25 109.6, H26 108.8, H27 109.0
C7: N5 137.9, C8 134.3, H28 108.1
C8: C7 134.3, O9 138.5, H29 108.0
O9: C8 138.5, C10 136.8
C10: O9 136.8, C11 139.1, C15 139.3
C11: C10 139.1, C12 139.3, H30 108.1
C12: C11 139.3, C13 138.9, H31 108.1
C13: C12 138.9, C14 139.4, H32 108.1
C14: C13 139.4, C15 138.6, H33 108.1
C15: C10 139.3, C14 138.6, H34 108.1

Double bond: C7=C8
Aromatic bonds: C10:C11, C10:C15, C11:C12, C12:C13, C13:C14, C14:C15

C7=C8 Z: N5 and O9 on the same side

SMILES: CC(C)CN(C)/C=C\Oc1ccccc1

---

atom x y z
C1 -293.0 27.3 133.6
S2 -235.1 -62.7 278.6
C3 -64.7 1.1 287.0
N4 23.2 -38.6 180.6
C5 51.3 -179.8 167.8
C6 30.3 39.9 68.3
C7 73.1 3.3 -54.3
P8 82.6 126.3 -185.1
C9 -2.3 35.4 -320.7
C10 255.8 101.0 -241.9
H11 -285.0 134.6 149.3
H12 -237.4 -1.4 44.7
H13 -397.7 1.3 120.2
H14 -68.3 109.9 290.5
H15 -26.5 -35.7 382.1
H16 150.8 -193.3 125.4
H17 -21.5 -230.4 103.8
H18 48.4 -225.5 266.4
H19 -0.2 142.7 84.9
H20 102.6 -99.3 -74.2
H21 11.2 89.0 -414.7
H22 36.8 -65.9 -331.9
H23 -109.0 30.0 -299.5
H24 324.6 138.9 -166.6
H25 272.4 156.6 -334.3
H26 277.4 -4.5 -260.0

Bonds of each atom but hydrogen, with their lengths:
C1: S2 180.2, H11 108.7, H12 108.7, H13 108.7
S2: C1 180.2, C3 182.1
C3: S2 182.1, N4 143.6, H14 108.9, H15 108.9
N4: C3 143.6, C5 144.5, C6 137.2
C5: N4 144.5, H16 109.0, H17 109.3, H18 108.7
C6: N4 137.2, C7 134.9, H19 108.5
C7: C6 134.9, P8 179.8, H20 108.6
P8: C7 179.8, C9 184.0, C10 184.0
C9: P8 184.0, H21 109.0, H22 109.2, H23 108.9
C10: P8 184.0, H24 108.8, H25 109.1, H26 109.2

Double bond: C6=C7

C6=C7 E: N4 and P8 on opposite sides

SMILES: CSCN(C)/C=C/P(C)C

---

atom x y z
C1 165.2 149.2 -81.2
C2 146.3 17.9 -96.9
C3 34.8 -57.9 -37.1
O4 26.6 -178.0 -58.7
C5 -65.5 15.6 48.8
C6 -180.8 -61.7 112.3
O7 -259.7 -3.9 181.9
O8 -189.6 -192.0 87.6
H9 98.5 210.2 -21.8
H10 248.7 199.0 -128.0
H11 213.6 -42.2 -156.6
H12 -110.3 95.9 -10.0
H13 -12.8 65.2 130.4
H14 -115.1 -217.5 29.4

Bonds of each atom but hydrogen, with their lengths:
C1: C2 133.6, H9 108.2, H10 107.9
C2: C1 133.6, C3 147.5, H11 108.2
C3: C2 147.5, O4 122.3, C5 151.1
O4: C3 122.3
C5: C3 151.1, C6 152.6, H12 109.1, H13 109.1
C6: C5 152.6, O7 120.0, O8 132.9
O7: C6 120.0
O8: C6 132.9, H14 97.9

Double bonds: C1=C2, C3=O4, C6=O7

SMILES: C=CC(=O)CC(=O)O

---

atom x y z
C1 45.2 412.0 415.2
O2 73.7 274.3 401.5
C3 50.6 219.0 279.2
C4 0.9 288.0 169.5
C5 -17.7 220.4 48.7
C6 11.9 85.5 34.5
C7 -8.7 14.9 -96.6
C8 114.2 -55.4 -154.8
C9 55.5 -138.3 -268.9
C10 -81.6 -186.6 -216.4
C11 -81.1 -334.3 -180.2
N12 -63.0 -417.1 -299.3
C13 -111.5 -99.1 -92.9
C14 61.3 18.0 146.9
C15 80.6 83.1 267.4
H16 -60.6 432.5 397.8
H17 70.7 438.0 517.3
H18 105.1 471.8 346.4
H19 -23.4 393.0 175.5
H20 -56.1 275.3 -36.4
H21 -42.2 89.1 -169.9
H22 191.6 14.2 -186.9
H23 158.0 -120.5 -78.7
H24 41.9 -74.6 -356.4
H25 118.0 -222.1 -299.2
H26 -158.3 -171.3 -292.8
H27 -172.8 -357.5 -124.5
H28 2.8 -353.5 -112.7
H29 -57.3 -514.8 -274.3
H30 -143.0 -407.4 -360.4
H31 -214.1 -62.5 -90.1
H32 -95.9 -157.5 -1.7
H33 85.7 -87.2 140.0
H34 119.4 31.0 353.7

Bonds of each atom but hydrogen, with their lengths:
C1: O2 141.3, H16 109.2, H17 108.4, H18 109.1
O2: C1 141.3, C3 136.2
C3: O2 136.2, C4 138.8, C15 139.7
C4: C3 138.8, C5 139.7, H19 107.9
C5: C4 139.7, C6 138.8, H20 108.3
C6: C5 138.8, C7 150.3, C14 140.1
C7: C6 150.3, C8 153.1, C13 153.5, H21 109.5
C8: C7 153.1, C9 152.8, H22 108.9, H23 109.3
C9: C8 152.8, C10 154.5, H24 109.1, H25 108.8
C10: C9 154.5, C11 152.1, C13 154.3, H26 109.3
C11: C10 152.1, N12 146.2, H27 109.8, H28 109.4
N12: C11 146.2, H29 101.0, H30 101.1
C13: C7 153.5, C10 154.3, H31 109.0, H32 109.4
C14: C6 140.1, C15 138.3, H33 108.2
C15: C3 139.7, C14 138.3, H34 108.0

Aromatic bonds: C3:C4, C3:C15, C4:C5, C5:C6, C6:C14, C14:C15

C10 [C@@H]: H26, C11, C13 clockwise seen from C9

SMILES: COc1ccc([C@H]2CC[C@@H](CN)C2)cc1

---

atom x y z
C1 93.4 75.6 -370.1
C2 70.6 79.7 -226.0
C3 53.1 83.9 -106.8
C4 28.0 86.7 37.1
O5 151.5 94.9 106.1
C6 -47.6 -37.7 80.0
O7 -64.9 -27.8 219.8
C8 -125.0 -143.3 273.8
H9 53.0 164.4 -418.1
H10 46.0 -11.8 -414.2
H11 200.0 70.9 -391.4
H12 -33.7 174.0 60.9
H13 130.3 79.5 198.7
H14 11.4 -126.4 54.9
H15 -144.2 -43.1 28.8
H16 -132.7 -128.8 381.0
H17 -64.5 -232.1 253.3
H18 -225.0 -158.5 232.1

Bonds of each atom but hydrogen, with their lengths:
C1: C2 146.0, H9 108.7, H10 108.8, H11 108.8
C2: C1 146.0, C3 120.6
C3: C2 120.6, C4 146.1
C4: C3 146.1, O5 141.7, C6 151.8, H12 109.5
O5: C4 141.7, H13 96.2
C6: C4 151.8, O7 141.2, H14 109.4, H15 109.5
O7: C6 141.2, C8 141.0
C8: O7 141.0, H16 108.4, H17 109.4, H18 109.4

Triple bond: C2#C3

C4 [C@H]: H12, O5, C6 anticlockwise seen from C3

SMILES: CC#C[C@H](O)COC

---

atom x y z
C1 29.4 -281.4 -115.3
N2 112.1 -220.1 -12.7
C3 229.1 -155.6 -70.0
C4 38.6 -134.0 73.3
O5 -14.7 -22.3 3.0
C6 -85.7 63.9 89.2
C7 -143.4 176.8 10.2
C8 -165.0 308.5 79.2
C9 -55.7 293.7 -23.0
H10 -7.2 -209.0 -189.0
H11 87.4 -357.6 -166.9
H12 -56.5 -329.4 -68.5
H13 289.2 -230.3 -121.7
H14 203.1 -76.3 -141.1
H15 289.2 -112.3 9.7
H16 105.0 -97.8 152.8
H17 -43.7 -190.4 118.6
H18 -18.6 103.7 166.6
H19 -165.3 8.2 140.3
H20 -216.4 147.9 -64.1
H21 -136.2 315.7 183.0
H22 -252.3 366.0 52.4
H23 46.3 290.1 12.5
H24 -69.0 341.7 -118.6

Bonds of each atom but hydrogen, with their lengths:
C1: N2 145.3, H10 109.6, H11 108.8, H12 109.0
N2: C1 145.3, C3 145.4, C4 142.2
C3: N2 145.4, H13 108.9, H14 109.6, H15 108.8
C4: N2 142.2, O5 142.3, H16 109.7, H17 109.6
O5: C4 142.3, C6 141.1
C6: O5 141.1, C7 149.4, H18 109.9, H19 109.8
C7: C6 149.4, C8 150.2, C9 149.9, H20 108.1
C8: C7 150.2, C9 150.4, H21 108.0, H22 107.9
C9: C7 149.9, C8 150.4, H23 108.1, H24 107.8

SMILES: CN(C)COCC1CC1

---

atom x y z
C1 253.9 -235.8 71.0
C2 142.7 -183.7 20.0
C3 92.9 -46.8 54.4
O4 -38.0 -63.2 109.4
C5 -92.4 49.3 165.1
C6 -218.8 51.9 208.1
B7 -317.6 -67.9 197.9
O8 -445.5 -50.1 241.9
O9 -282.3 -189.4 146.7
C10 91.0 43.1 -67.3
C11 206.7 111.7 -103.6
C12 209.4 191.2 -217.3
C13 94.6 201.8 -294.9
Cl14 96.7 301.2 -436.4
C15 -21.8 134.6 -260.3
C16 -23.0 55.0 -146.3
H17 313.6 -181.5 143.1
H18 288.1 -334.0 41.9
H19 83.3 -238.3 -52.3
H20 157.9 -2.9 130.9
H21 -24.4 133.6 171.8
H22 -251.0 145.1 252.6
H23 -497.1 -130.3 231.3
H24 -189.7 -189.9 120.8
H25 295.8 102.7 -42.8
H26 298.7 244.8 -245.7
H27 -110.0 144.8 -321.6
H28 -113.6 3.2 -118.2

Bonds of each atom but hydrogen, with their lengths:
C1: C2 133.0, H17 108.2, H18 108.0
C2: C1 133.0, C3 149.7, H19 108.3
C3: C2 149.7, O4 142.9, C10 151.3, H20 109.6
O4: C3 142.9, C5 136.8
C5: O4 136.8, C6 133.5, H21 108.5
C6: C5 133.5, B7 155.6, H22 108.2
B7: C6 155.6, O8 136.4, O9 136.5
O8: B7 136.4, H23 96.0
O9: B7 136.5, H24 96.2
C10: C3 151.3, C11 139.3, C16 139.2
C11: C10 139.3, C12 138.8, H25 108.2
C12: C11 138.8, C13 139.0, H26 108.0
C13: C12 139.0, Cl14 172.9, C15 138.8
Cl14: C13 172.9
C15: C13 138.8, C16 139.0, H27 107.9
C16: C10 139.2, C15 139.0, H28 108.1

Double bonds: C1=C2, C5=C6
Aromatic bonds: C10:C11, C10:C16, C11:C12, C12:C13, C13:C15, C15:C16

C3 [C@H]: H20, O4, C10 anticlockwise seen from C2
C5=C6 Z: O4 and B7 on the same side

SMILES: C=C[C@H](O/C=C\B(O)O)c1ccc(Cl)cc1